Tautomeric equilibria, computed (gas phase, 298.15 K, machine-learned potential, ±0.6 kcal/mol)

tautomer A	tautomer B	ΔH (A to B) (kcal/mol)	ΔG (A to B) (kcal/mol)	B at equilibrium (%)
N=C(O)c1ccccc1C(F)(F)F	NC(=O)c1ccccc1C(F)(F)F	-10.9	-11.3	>99